Computed reaction enthalpies from bond strengths (isolated molecules, 298.15 K, bond dissociation enthalpies in kJ/mol, from a machine-learned potential, ±2 kJ/mol)

CC(=O)c1coc(C)n1 + C → CC + Cc1nc(C=O)co1
Broken: C-C in CC(=O)c1coc(C)n1 367.2, C-H in C 438.0
Formed: C-C in CC 376.5, C-H in Cc1nc(C=O)co1 384.3
ΔH = 805.2 - 760.8 = 44.4 kJ/mol

CC(=O)CNC(=O)OCC(N)=O + O → CC(=O)CNC(=O)OCC(=O)O + N
Broken: C-N in CC(=O)CNC(=O)OCC(N)=O 422.5, O-H in O 496.4
Formed: C-O in CC(=O)CNC(=O)OCC(=O)O 456.4, N-H in N 448.6
ΔH = 918.9 - 905.0 = 13.9 kJ/mol